# Isomers, calculated (isolated molecules, 298.15 K, machine-learned potential, ±0.2 kcal/mol)

## C8H10N2O2

| isomer | enthalpy above the lowest of these (kcal/mol) |
| --- | --- |
| OC/C(Cc1ccncc1)=N\O | 0.4 |
| OC/C(Cc1ccncc1)=N/O | 0.0 |

## C7H14S2

| isomer | enthalpy above the lowest of these (kcal/mol) |
| --- | --- |
| CS[C@H]1CC[C@@H](S)CC1 | 0.3 |
| CS[C@H]1CC[C@H](S)CC1 | 0.0 |